**Geometry of ONc1cc(F)cnn1, C4H4FN3O (calculated, isolated molecules, Å, at the energy minimum)**

13
ONc1cc(F)cnn1
C 1.53 -1.09 1.12
O -1.93 1.55 -0.98
H 2.38 -1.51 1.63
C 1.64 0.01 0.28
C 0.55 0.52 -0.35
F 2.84 0.58 0.11
N -0.74 -1.21 0.74
N -1.84 0.16 -0.72
H -2.12 1.58 -1.92
C -0.64 -0.17 -0.08
H -2.62 -0.11 -0.14
N 0.36 -1.68 1.33
H 0.59 1.37 -1.00

Rotational constants (GHz): 2.978, 1.292, 0.911